Reaction thermochemistry, calculated (gas phase, 298.15 K, ±0.6 kcal/mol)

reaction: type; reaction enthalpy (kcal/mol); ΔG (kcal/mol)
- CC(C)CNC(=O)CCl + O = CC(C)CN + O=C(O)CCl: hydrolysis of the C(=O)-N bond; 11.4; 9.9
- CC(C)CNC(=O)CCl + C = CC + CCCNC(=O)CCl: exchange of groups with methane; 4.7; 3.5